Calculated effects of one substituent (gas phase, 298.15 K, ±0.7 kcal/mol)

Diels-Alder reaction with 1,3-butadiene with C=CC=C

substituent: molecule | product | reaction enthalpy (kcal/mol)
methylsulfonyl: C=C(C1CO1)S(C)(=O)=O | CS(=O)(=O)C1(C2CO2)CC=CCC1 | -43.8
fluoro: C=C(F)C1CO1 | FC1(C2CO2)CC=CCC1 | -42.8
difluoromethyl: C=C(C(F)F)C1CO1 | FC(F)C1(C2CO2)CC=CCC1 | -41.7
propargyl: C#CCC(=C)C1CO1 | C#CCC1(C2CO2)CC=CCC1 | -40.5
carbamoyl: C=C(C(N)=O)C1CO1 | NC(=O)C1(C2CO2)CC=CCC1 | -40.2
H: vinyloxirane, C=CC1CO1 | C1=CCC(C2CO2)CC1 | -39.6
benzyl: C=C(Cc1ccccc1)C1CO1 | C1=CCC(Cc2ccccc2)(C2CO2)CC1 | -39.5
methylthio: C=C(SC)C1CO1 | CSC1(C2CO2)CC=CCC1 | -39.3
methyl: isopropenyloxirane, C=C(C)C1CO1 | CC1(C2CO2)CC=CCC1 | -39.0
cyclobutyl: C=C(C1CCC1)C1CO1 | C1=CCC(C2CCC2)(C2CO2)CC1 | -38.3
ethyl: C=C(CC)C1CO1 | CCC1(C2CO2)CC=CCC1 | -38.2
methoxycarbonyl: C=C(C(=O)OC)C1CO1 | COC(=O)C1(C2CO2)CC=CCC1 | -37.7
4-chlorophenyl: C=C(c1ccc(Cl)cc1)C1CO1 | Clc1ccc(C2(C3CO3)CC=CCC2)cc1 | -37.2
phenyl: C=C(c1ccccc1)C1CO1 | C1=CCC(c2ccccc2)(C2CO2)CC1 | -37.1
4-(trifluoromethyl)phenyl: C=C(c1ccc(C(F)(F)F)cc1)C1CO1 | FC(F)(F)c1ccc(C2(C3CO3)CC=CCC2)cc1 | -37.0
isopropyl: C=C(C(C)C)C1CO1 | CC(C)C1(C2CO2)CC=CCC1 | -36.9
acetamido: C=C(NC(C)=O)C1CO1 | CC(=O)NC1(C2CO2)CC=CCC1 | -36.8
acetyl: C=C(C(C)=O)C1CO1 | CC(=O)C1(C2CO2)CC=CCC1 | -36.8
4-fluorophenyl: C=C(c1ccc(F)cc1)C1CO1 | Fc1ccc(C2(C3CO3)CC=CCC2)cc1 | -36.7
dihydroxyboryl: C=C(B(O)O)C1CO1 | OB(O)C1(C2CO2)CC=CCC1 | -34.1

Loss of water

substituent: molecule, product, reaction enthalpy (kcal/mol)
amino: NC(CO)C[N+](=O)[O-], C=C(N)C[N+](=O)[O-] + O, 4.4
4-pyridyl: O=[N+]([O-])CC(CO)c1ccncc1, C=C(C[N+](=O)[O-])c1ccncc1 + O, 7.8
chloromethyl: O=[N+]([O-])CC(CO)CCl, C=C(CCl)C[N+](=O)[O-] + O, 9.2
acetoxy: CC(=O)OC(CO)C[N+](=O)[O-], C=C(C[N+](=O)[O-])OC(C)=O + O, 10.6
H: O=[N+]([O-])CCCO, C=CC[N+](=O)[O-] + O, 10.8
difluoromethyl: O=[N+]([O-])CC(CO)C(F)F, C=C(C[N+](=O)[O-])C(F)F + O, 10.8

Proton affinity

substituent: molecule, product, proton affinity (kcal/mol)
cyano: C#CCS(=O)(=O)NCC#N, C#CCS(=O)(=[OH+])NCC#N, 184.1
chloro: C#CCS(=O)(=O)NCCl, C#CCS(=O)(=[OH+])NCCl, 185.4
trifluoromethyl: C#CCS(=O)(=O)NCC(F)(F)F, C#CCS(=O)(=[OH+])NCC(F)(F)F, 187.8
ethynyl: C#CCNS(=O)(=O)CC#C, C#CCNS(=O)(=[OH+])CC#C, 190.0
H: C#CCS(=O)(=O)NC, C#CCS(=O)(=[OH+])NC, 190.1
mercapto: C#CCS(=O)(=O)NCS, C#CCS(=O)(=[OH+])NCS, 191.9
methylthio: C#CCS(=O)(=O)NCSC, C#CCS(=O)(=[OH+])NCSC, 192.6
vinyl: C#CCS(=O)(=O)NCC=C, C#CCS(=O)(=[OH+])NCC=C, 193.1
ethyl: C#CCS(=O)(=O)NCCC, C#CCS(=O)(=[OH+])NCCC, 193.7
isopropyl: C#CCS(=O)(=O)NCC(C)C, C#CCS(=O)(=[OH+])NCC(C)C, 194.3
cyclopropyl: C#CCS(=O)(=O)NCC1CC1, C#CCS(=O)(=[OH+])NCC1CC1, 194.6
tert-butyl: C#CCS(=O)(=O)NCC(C)(C)C, C#CCS(=O)(=[OH+])NCC(C)(C)C, 194.8
methoxy: C#CCS(=O)(=O)NCOC, C#CCS(=O)(=[OH+])NCOC, 195.4
formyl: C#CCS(=O)(=O)NCC=O, C#CCS(=O)(=[OH+])NCC=O, 197.7
methylsulfonyl: C#CCS(=O)(=O)NCS(C)(=O)=O, C#CCS(=O)(=[OH+])NCS(C)(=O)=O, 197.9
carboxy: C#CCS(=O)(=O)NCC(=O)O, C#CCS(=O)(=[OH+])NCC(=O)O, 199.5
acetyl: C#CCS(=O)(=O)NCC(C)=O, C#CCS(=O)(=[OH+])NCC(C)=O, 201.7
benzyl: C#CCS(=O)(=O)NCCc1ccccc1, C#CCS(=O)(=[OH+])NCCc1ccccc1, 202.9
methoxycarbonyl: C#CCS(=O)(=O)NCC(=O)OC, C#CCS(=O)(=[OH+])NCC(=O)OC, 203.3
hydroxymethyl: C#CCS(=O)(=O)NCCO, C#CCS(=O)(=[OH+])NCCO, 205.1